Calculated electron affinities of radicals (gas phase, 298.15 K, from a machine-learned potential, ±0.5 kcal/mol)

| radical | anion | electron affinity (kcal/mol) |
| --- | --- | --- |
| CSC(C)CCC[NH] | CSC(C)CCC[NH-] | 22.9 |
| CSCCC(C)[NH] | CSCCC(C)[NH-] | 25.4 |
| CSCC[C](C)C=O | CSCC[C-](C)C=O | 40.8 |
| CSC(C)CCC[O] | CSC(C)CCC[O-] | 47.7 |